**Computed conformers (isolated molecules, atoms numbered as in the SMILES, hydrogens last, from a machine-learned potential, ±0.4 kJ/mol)**

**O=C[C@@H](O)C(=O)CO**

| conformer | shape | relative energy (kJ/mol) |
| --- | --- | --- |
| 1 | O1-C2-C3-O4 3°; C2-C3-O4-H11 -4°; C2-C3-C5-O6 63°; C3-C5-C7-O8 179°; C5-C7-O8-H14 -1°; hydrogen bond O4-H···O1 2.04 Å; hydrogen bond O8-H···O6 2.06 Å | 0.00 |
| 2 | O1-C2-C3-O4 177°; C2-C3-O4-H11 116°; C2-C3-C5-O6 -115°; C3-C5-C7-O8 18°; C5-C7-O8-H14 -72°; hydrogen bond O4-H···O6 1.99 Å; hydrogen bond O8-H···O1 1.96 Å | 0.15 |
| 3 | O1-C2-C3-O4 3°; C2-C3-O4-H11 -4°; C2-C3-C5-O6 51°; C3-C5-C7-O8 -52°; C5-C7-O8-H14 68°; hydrogen bond O4-H···O1 2.00 Å; hydrogen bond O8-H···O4 2.03 Å | 9.13 |

**C=CC1=C[C@@H](C(=C)C)C1**

| conformer | shape | relative energy (kJ/mol) |
| --- | --- | --- |
| 1 | C1-C2-C3-C4 180°; C4-C5-C6-C7 -3° | 0.00 |
| 2 | C1-C2-C3-C4 180°; C4-C5-C6-C7 -140° | 1.08 |
| 3 | C1-C2-C3-C4 13°; C4-C5-C6-C7 -3° | 11.38 |
| 4 | C1-C2-C3-C4 9°; C4-C5-C6-C7 -140° | 12.61 |

**C[C@@]12CC[C@@H](N)[C@@H]1O[C@H](Br)[C@@H]2COC(F)(F)F**

| conformer | shape | relative energy (kJ/mol) |
| --- | --- | --- |
| 1 | C4-C5-N6-H26 -62°; C9-C11-C12-O13 63°; C11-C12-O13-C14 -175°; C12-O13-C14-F15 -59° | 0.00 |
| 2 | C4-C5-N6-H26 65°; C9-C11-C12-O13 170°; C11-C12-O13-C14 178°; C12-O13-C14-F15 -61° | 2.04 |
| 3 | C4-C5-N6-H26 -61°; C9-C11-C12-O13 168°; C11-C12-O13-C14 178°; C12-O13-C14-F15 -180° | 3.62 |
| 4 | C4-C5-N6-H26 -177°; C9-C11-C12-O13 174°; C11-C12-O13-C14 -102°; C12-O13-C14-F15 57° | 5.48 |

**C[C@@]12CC[C@@H](N)[C@H]1O[C@H](Br)[C@@H]2COC(F)(F)F**

| conformer | shape | relative energy (kJ/mol) |
| --- | --- | --- |
| 1 | C4-C5-N6-H26 170°; C9-C11-C12-O13 174°; C11-C12-O13-C14 175°; C12-O13-C14-F15 -62° | 0.00 |
| 2 | C4-C5-N6-H26 73°; C9-C11-C12-O13 174°; C11-C12-O13-C14 174°; C12-O13-C14-F15 179° | 1.51 |
| 3 | C4-C5-N6-H26 170°; C9-C11-C12-O13 179°; C11-C12-O13-C14 -108°; C12-O13-C14-F15 57° | 3.59 |
| 4 | C4-C5-N6-H26 170°; C9-C11-C12-O13 -177°; C11-C12-O13-C14 -68°; C12-O13-C14-F15 -41° | 6.45 |
| 5 | C4-C5-N6-H26 70°; C9-C11-C12-O13 -177°; C11-C12-O13-C14 -68°; C12-O13-C14-F15 -161° | 7.50 |